Bond dissociation enthalpy by substituent, calculated (isolated molecules, 298.15 K, ±3 kJ/mol):

substituent: molecule | product | bond dissociation enthalpy (kJ/mol)
- carboxy: CS(=O)(=O)c1cccc(C(=O)OCC(=O)O)c1 | CS(=O)(=O)c1c[c]cc(C(=O)OCC(=O)O)c1 + [H] | 475
- hydroxy: CS(=O)(=O)c1cccc(C(=O)OCO)c1 | CS(=O)(=O)c1c[c]cc(C(=O)OCO)c1 + [H] | 475
- aminomethyl: CS(=O)(=O)c1cccc(C(=O)OCCN)c1 | CS(=O)(=O)c1c[c]cc(C(=O)OCCN)c1 + [H] | 475
- ethyl: CCCOC(=O)c1cccc(S(C)(=O)=O)c1 | CCCOC(=O)c1c[c]cc(S(C)(=O)=O)c1 + [H] | 475
- cyclopropyl: CS(=O)(=O)c1cccc(C(=O)OCC2CC2)c1 | CS(=O)(=O)c1c[c]cc(C(=O)OCC2CC2)c1 + [H] | 475